## Conformers (computed, isolated molecules, atoms numbered as in the SMILES, hydrogens last, machine-learned potential, ±0.1 kcal/mol)

### C[C@H]1CCC[C@@H]2C[C@@H](C(N)=O)C[C@H]([C@H](O)c3nnsn3)[C@H]21

conformer,shape,energy above the lowest (kcal/mol)
1,C7-C8-C9-N10 -157°; C8-C9-N10-H36 -11°; C12-C13-C14-O15 58°; C13-C14-O15-H42 52°; C13-C14-C16-N17 77°,0.00
2,C7-C8-C9-N10 -104°; C8-C9-N10-H36 -4°; C12-C13-C14-O15 -74°; C13-C14-O15-H42 -146°; C13-C14-C16-N17 -58°; hydrogen bond O15-H···N20 2.19 Å,1.16
3,C7-C8-C9-N10 -56°; C8-C9-N10-H36 -11°; C12-C13-C14-O15 63°; C13-C14-O15-H42 -81°; C13-C14-C16-N17 -81°,1.72
4,C7-C8-C9-N10 -53°; C8-C9-N10-H36 -11°; C12-C13-C14-O15 -73°; C13-C14-O15-H42 -148°; C13-C14-C16-N17 -51°; hydrogen bond O15-H···N20 2.17 Å,1.82

### C=C/C=C(/CF)C(=O)C(F)(F)F

conformer,shape,energy above the lowest (kcal/mol)
1,C1-C2-C3-C4 180°; C3-C4-C5-F6 -110°; C3-C4-C7-O8 29°; C4-C7-C9-F10 50°,0.00
2,C1-C2-C3-C4 -179°; C3-C4-C5-F6 4°; C3-C4-C7-O8 20°; C4-C7-C9-F10 57°,0.18
3,C1-C2-C3-C4 -43°; C3-C4-C5-F6 120°; C3-C4-C7-O8 129°; C4-C7-C9-F10 -118°,3.84
4,C1-C2-C3-C4 -43°; C3-C4-C5-F6 1°; C3-C4-C7-O8 134°; C4-C7-C9-F10 -117°,4.13

### C#C[C@H](C=C)O/C=C\N

conformer,shape,energy above the lowest (kcal/mol)
1,C2-C3-C4-C5 7°; C2-C3-O6-C7 65°; C3-O6-C7-C8 142°; C7-C8-N9-H17 19°,0.00
2,C2-C3-C4-C5 4°; C2-C3-O6-C7 -68°; C3-O6-C7-C8 -156°; C7-C8-N9-H17 -147°,0.14
3,C2-C3-C4-C5 -134°; C2-C3-O6-C7 54°; C3-O6-C7-C8 144°; C7-C8-N9-H17 23°,0.18
4,C2-C3-C4-C5 115°; C2-C3-O6-C7 -65°; C3-O6-C7-C8 -146°; C7-C8-N9-H17 146°,0.25
5,C2-C3-C4-C5 -117°; C2-C3-O6-C7 -156°; C3-O6-C7-C8 160°; C7-C8-N9-H17 -18°,0.96

### CC(=O)NCO[SiH2]OC(F)(F)F

conformer,shape,energy above the lowest (kcal/mol)
1,C1-C2-N4-C5 -172°; C2-N4-C5-O6 74°; N4-C5-O6-Si7 -126°; C5-O6-Si7-O8 -78°; O6-Si7-O8-C9 -46°,0.00
2,C1-C2-N4-C5 170°; C2-N4-C5-O6 -74°; N4-C5-O6-Si7 125°; C5-O6-Si7-O8 77°; O6-Si7-O8-C9 48°,0.01
3,C1-C2-N4-C5 171°; C2-N4-C5-O6 -92°; N4-C5-O6-Si7 -169°; C5-O6-Si7-O8 -64°; O6-Si7-O8-C9 -82°,2.26
4,C1-C2-N4-C5 -15°; C2-N4-C5-O6 -75°; N4-C5-O6-Si7 -149°; C5-O6-Si7-O8 -80°; O6-Si7-O8-C9 83°,2.33
5,C1-C2-N4-C5 16°; C2-N4-C5-O6 75°; N4-C5-O6-Si7 168°; C5-O6-Si7-O8 67°; O6-Si7-O8-C9 159°,3.79

### O=C(COC(F)(F)F)OCOC(F)(F)F

conformer,shape,energy above the lowest (kcal/mol)
1,O1-C2-C3-O4 -5°; C2-C3-O4-C5 -94°; C3-O4-C5-F6 52°; O1-C2-O9-C10 -4°; C2-O9-C10-O11 -82°,0.00
2,O1-C2-C3-O4 161°; C2-C3-O4-C5 -86°; C3-O4-C5-F6 52°; O1-C2-O9-C10 -6°; C2-O9-C10-O11 -83°,0.46
3,O1-C2-C3-O4 -155°; C2-C3-O4-C5 -171°; C3-O4-C5-F6 61°; O1-C2-O9-C10 -1°; C2-O9-C10-O11 -79°,1.05
4,O1-C2-C3-O4 -2°; C2-C3-O4-C5 -95°; C3-O4-C5-F6 -67°; O1-C2-O9-C10 1°; C2-O9-C10-O11 178°,1.34
5,O1-C2-C3-O4 161°; C2-C3-O4-C5 -86°; C3-O4-C5-F6 -68°; O1-C2-O9-C10 -3°; C2-O9-C10-O11 177°,1.51

### CC(=O)CCOCN

conformer,shape,energy above the lowest (kcal/mol)
1,C1-C2-C4-C5 -151°; C2-C4-C5-O6 70°; C4-C5-O6-C7 -152°; C5-O6-C7-N8 79°; O6-C7-N8-H18 -61°,0.00
2,C1-C2-C4-C5 -180°; C2-C4-C5-O6 -180°; C4-C5-O6-C7 -180°; C5-O6-C7-N8 -180°; O6-C7-N8-H18 59°,0.37
3,C1-C2-C4-C5 175°; C2-C4-C5-O6 -180°; C4-C5-O6-C7 -179°; C5-O6-C7-N8 179°; O6-C7-N8-H18 -59°,0.38
4,C1-C2-C4-C5 -174°; C2-C4-C5-O6 179°; C4-C5-O6-C7 175°; C5-O6-C7-N8 71°; O6-C7-N8-H18 -68°,0.53
5,C1-C2-C4-C5 -41°; C2-C4-C5-O6 -58°; C4-C5-O6-C7 -180°; C5-O6-C7-N8 179°; O6-C7-N8-H18 60°,0.97